Electron affinities of radicals (calculated, gas phase, 298.15 K, from a machine-learned potential, ±0.5 kcal/mol)

radical: anion; electron affinity (kcal/mol)
CC(C)c1occc1[NH]: CC(C)c1occc1[NH-]; 24.1
CC(C)c1scnc1[S]: CC(C)c1scnc1[S-]; 55.2
CC(C)n1ccc([S])c1: CC(C)n1ccc([S-])c1; 38.4